Proton affinities of COCC=CNC(C)=O, calculated (isolated molecules, 298.15 K, from a machine-learned potential, ±0.5 kcal/mol)

ion formed: atom | proton affinity (kcal/mol)
COCC=CNC(C)=[OH+]: O | 219.6
C[OH+]CC=CNC(C)=O: O | 199.5